Enthalpies of homolysis of CC#CCC=N, computed (isolated molecules, 298.15 K, machine-learned potential, ±1.8 kJ/mol):

| bond | radicals formed | enthalpy of homolysis (kJ/mol) |
| --- | --- | --- |
| C-C | [CH3] (methyl radical) + [C]#CCC=N | 528 |
| C-C | [C]#CC + [CH2]C=N | 477 |
| C-H | CC#CC[C]=N + [H] (hydrogen atom) | 411 |
| C-H | [CH2]C#CCC=N + [H] (hydrogen atom) | 382 |
| N-H | CC#CCC=[N] + [H] (hydrogen atom) | 382 |
| C-H | CC#C[CH]C=N + [H] (hydrogen atom) | 343 |
| C-C | [CH2]C#CC + [CH]=N | 326 |